**Enthalpies of isomers (computed, gas phase, 298.15 K)**

C10H19P (±0.2 kcal/mol)

isomer,ΔH relative to the lowest isomer listed (kcal/mol)
C=C(/C=C\C(C)(C)C)P(C)C,6.4
C=C(/C=C/C(C)(C)C)P(C)C,0.0

C17H28O3 (±0.3 kcal/mol)

isomer,ΔH relative to the lowest isomer listed (kcal/mol)
O=C(OC1CCCCC1)[C@]12CCCCCC[C@@H]1CCO2,0.2
O=C(OC1CCCCC1)[C@]12CCCCCC[C@H]1CCO2,0.0

C2H3N3S (±0.3 kcal/mol)

isomer,ΔH relative to the lowest isomer listed (kcal/mol)
Sc1nnc[nH]1,18.5
Nc1nncs1,18.2
Sc1nc[nH]n1,12.4
Nc1ncns1,0.0

C10H11N5O3S (±0.8 kcal/mol)

isomer,ΔH relative to the lowest isomer listed (kcal/mol)
COc1nnn(/C=C/C[C@H]2Oc3ncoc3CS2)n1,71.8
COc1cc(OC(=O)c2nncc(N(C)C)n2)sn1,46.3
CO[C@]1(C(=O)Nc2ncc3nc[nH]c3n2)CSCO1,0.0

C7H15N3O (±0.2 kcal/mol)

isomer,ΔH relative to the lowest isomer listed (kcal/mol)
CC(=O)NC/C=N\CN(C)C,4.8
CC(=O)NC/C=N/CN(C)C,0.0

C16H16O (±0.3 kcal/mol)

isomer,ΔH relative to the lowest isomer listed (kcal/mol)
Oc1cccc(/C=C/CCc2ccccc2)c1,0.9
Oc1cccc(/C=C\CCc2ccccc2)c1,0.0

C14H32N4 (±0.3 kcal/mol)

isomer,ΔH relative to the lowest isomer listed (kcal/mol)
CC[C@]1(C(C)(C)C)NC[C@H](NN)CC[C@H]1N(C)C,4.4
CC[C@]1(C(C)(C)C)NC[C@@H](NN)CC[C@H]1N(C)C,3.6
CC[C@]1(C(C)(C)C)NC[C@H](NN)CC[C@@H]1N(C)C,2.8
CC[C@]1(C(C)(C)C)NC[C@@H](NN)CC[C@@H]1N(C)C,0.0

C10H15N (±0.2 kcal/mol)

isomer,ΔH relative to the lowest isomer listed (kcal/mol)
CC#CC/C(=N/C)C1CCC1,0.6
CC#CC/C(=N\C)C1CCC1,0.0